# Electron affinities of radicals (calculated, isolated molecules, 298.15 K, ±0.02 eV)

radical: anion; electron affinity (eV)
- COc1nc2ccc([NH])cc2[nH]1: COc1nc2ccc([NH-])cc2[nH]1; 1.425
- COC1=Nc2ccc(N)cc2[N]1: COc1nc2ccc(N)cc2[n-]1; 2.494
- COC1=Nc2ccc(Cc3ccccc3)cc2[N]1: COc1nc2ccc(Cc3ccccc3)cc2[n-]1; 2.929
- COC1=Nc2ccc(Cl)cc2[N]1: COc1nc2ccc(Cl)cc2[n-]1; 3.131